## Computed bond strengths (gas phase, 298.15 K, ±0.02 eV)

### CS(=O)(=O)C1CCCC(F)C1

| bond | radicals formed | bond dissociation enthalpy (eV) |
| --- | --- | --- |
| C-S | [CH3] (methyl radical) + O=[S](=O)C1CCCC(F)C1 | 3.098 |
| C-S | C[S](=O)=O + FC1C[CH]CCC1 | 3.119 |
| C-H | CS(=O)(=O)[C]1CCCC(F)C1 + [H] (hydrogen atom) | 4.215 |
| C-H | CS(=O)(=O)C1CCC[C](F)C1 + [H] (hydrogen atom) | 4.297 |
| C-H | CS(=O)(=O)C1C[CH]CC(F)C1 + [H] (hydrogen atom) | 4.321 |
| C-H | CS(=O)(=O)C1[CH]CCC(F)C1 + [H] (hydrogen atom) | 4.339 |
| C-H | CS(=O)(=O)C1CC[CH]C(F)C1 + [H] (hydrogen atom) | 4.363 |
| C-H | CS(=O)(=O)C1[CH]C(F)CCC1 + [H] (hydrogen atom) | 4.405 |
| C-H | [CH2]S(=O)(=O)C1CCCC(F)C1 + [H] (hydrogen atom) | 4.523 |
| C-F | CS(=O)(=O)C1C[CH]CCC1 + [F] (fluorine atom) | 4.998 |

### CS(=O)(=O)C1CCCC(N)C1

| bond | radicals formed | bond dissociation enthalpy (eV) |
| --- | --- | --- |
| C-S | [CH3] (methyl radical) + NC1CCCC([S](=O)=O)C1 | 3.068 |
| C-S | C[S](=O)=O + NC1C[CH]CCC1 | 3.142 |
| C-N | CS(=O)(=O)C1C[CH]CCC1 + [NH2] (amino radical) | 3.773 |
| C-H | CS(=O)(=O)C1CCC[C](N)C1 + [H] (hydrogen atom) | 3.959 |
| C-H | CS(=O)(=O)[C]1CCCC(N)C1 + [H] (hydrogen atom) | 4.230 |
| C-H | CS(=O)(=O)C1C[CH]CC(N)C1 + [H] (hydrogen atom) | 4.308 |
| C-H | CS(=O)(=O)C1[CH]CCC(N)C1 + [H] (hydrogen atom) | 4.313 |
| C-H | CS(=O)(=O)C1CC[CH]C(N)C1 + [H] (hydrogen atom) | 4.344 |
| C-H | CS(=O)(=O)C1[CH]C(N)CCC1 + [H] (hydrogen atom) | 4.360 |
| N-H | CS(=O)(=O)C1CCCC([NH])C1 + [H] (hydrogen atom) | 4.387 |
| C-H | [CH2]S(=O)(=O)C1CCCC(N)C1 + [H] (hydrogen atom) | 4.521 |

### CS(=O)(=O)C1CCCC(N=[N+]=[N-])C1

| bond | radicals formed | bond dissociation enthalpy (eV) |
| --- | --- | --- |
| C-S | [CH3] (methyl radical) + [N-]=[N+]=NC1CCCC([S](=O)=O)C1 | 3.100 |
| C-S | C[S](=O)=O + [N-]=[N+]=NC1C[CH]CCC1 | 3.117 |
| C-N | CS(=O)(=O)C1C[CH]CCC1 + [N]=[N+]=[N-] | 3.191 |
| C-H | CS(=O)(=O)C1CCC[C](N=[N+]=[N-])C1 + [H] (hydrogen atom) | 3.947 |
| C-H | CS(=O)(=O)[C]1CCCC(N=[N+]=[N-])C1 + [H] (hydrogen atom) | 4.242 |
| C-H | CS(=O)(=O)C1[CH]CCC(N=[N+]=[N-])C1 + [H] (hydrogen atom) | 4.278 |
| C-H | CS(=O)(=O)C1C[CH]CC(N=[N+]=[N-])C1 + [H] (hydrogen atom) | 4.316 |
| C-H | CS(=O)(=O)C1CC[CH]C(N=[N+]=[N-])C1 + [H] (hydrogen atom) | 4.330 |
| C-H | CS(=O)(=O)C1[CH]C(N=[N+]=[N-])CCC1 + [H] (hydrogen atom) | 4.410 |
| C-H | [CH2]S(=O)(=O)C1CCCC(N=[N+]=[N-])C1 + [H] (hydrogen atom) | 4.520 |

### CS(=O)(=O)C1CCCC(O)C1

| bond | radicals formed | bond dissociation enthalpy (eV) |
| --- | --- | --- |
| C-S | [CH3] (methyl radical) + O=[S](=O)C1CCCC(O)C1 | 3.091 |
| C-S | C[S](=O)=O + OC1C[CH]CCC1 | 3.140 |
| C-H | CS(=O)(=O)C1CCC[C](O)C1 + [H] (hydrogen atom) | 4.104 |
| C-H | CS(=O)(=O)[C]1CCCC(O)C1 + [H] (hydrogen atom) | 4.154 |
| C-O | CS(=O)(=O)C1C[CH]CCC1 + [OH] (hydroxyl radical) | 4.174 |
| C-H | CS(=O)(=O)C1[CH]C(O)CCC1 + [H] (hydrogen atom) | 4.242 |
| C-H | CS(=O)(=O)C1[CH]CCC(O)C1 + [H] (hydrogen atom) | 4.270 |
| C-H | CS(=O)(=O)C1C[CH]CC(O)C1 + [H] (hydrogen atom) | 4.311 |
| C-H | CS(=O)(=O)C1CC[CH]C(O)C1 + [H] (hydrogen atom) | 4.330 |
| C-H | [CH2]S(=O)(=O)C1CCCC(O)C1 + [H] (hydrogen atom) | 4.520 |
| O-H | CS(=O)(=O)C1CCCC([O])C1 + [H] (hydrogen atom) | 4.623 |

### CS(=O)(=O)C1CCCC(S(C)(=O)=O)C1

| bond | radicals formed | bond dissociation enthalpy (eV) |
| --- | --- | --- |
| C-S | C[S](=O)=O + CS(=O)(=O)C1C[CH]CCC1 | 3.104 |
| C-S | [CH3] (methyl radical) + CS(=O)(=O)C1CCCC([S](=O)=O)C1 | 3.107 |
| C-H | CS(=O)(=O)[C]1CCCC(S(C)(=O)=O)C1 + [H] (hydrogen atom) | 4.208 |
| C-H | CS(=O)(=O)C1[CH]CCC(S(C)(=O)=O)C1 + [H] (hydrogen atom) | 4.215 |
| C-H | CS(=O)(=O)C1[CH]C(S(C)(=O)=O)CCC1 + [H] (hydrogen atom) | 4.260 |
| C-H | CS(=O)(=O)C1C[CH]CC(S(C)(=O)=O)C1 + [H] (hydrogen atom) | 4.326 |
| C-H | [CH2]S(=O)(=O)C1CCCC(S(C)(=O)=O)C1 + [H] (hydrogen atom) | 4.530 |

### CS(=O)(=O)C1CCCC(S)C1

| bond | radicals formed | bond dissociation enthalpy (eV) |
| --- | --- | --- |
| C-S | [CH3] (methyl radical) + O=[S](=O)C1CCCC(S)C1 | 3.093 |
| C-S | C[S](=O)=O + SC1C[CH]CCC1 | 3.111 |
| C-S | CS(=O)(=O)C1C[CH]CCC1 + [SH] (sulfanyl radical) | 3.236 |
| S-H | CS(=O)(=O)C1CCCC([S])C1 + [H] (hydrogen atom) | 3.800 |
| C-H | CS(=O)(=O)C1CCC[C](S)C1 + [H] (hydrogen atom) | 4.045 |
| C-H | CS(=O)(=O)[C]1CCCC(S)C1 + [H] (hydrogen atom) | 4.219 |
| C-H | CS(=O)(=O)C1[CH]C(S)CCC1 + [H] (hydrogen atom) | 4.270 |
| C-H | CS(=O)(=O)C1CC[CH]C(S)C1 + [H] (hydrogen atom) | 4.279 |
| C-H | CS(=O)(=O)C1C[CH]CC(S)C1 + [H] (hydrogen atom) | 4.302 |
| C-H | CS(=O)(=O)C1[CH]CCC(S)C1 + [H] (hydrogen atom) | 4.330 |
| C-H | [CH2]S(=O)(=O)C1CCCC(S)C1 + [H] (hydrogen atom) | 4.524 |